Conformers, calculated (gas phase, atoms numbered as in the SMILES, hydrogens last, machine-learned potential, ±0.004 eV)

Cc1cc(Cl)cc(/N=N/[C@H]2SCN[C@H]2CCO)c1

conformer: shape | ΔE (eV)
1: C6-C7-N8-N9 -169°; N8-N9-C10-S11 113°; N13-C14-C15-C16 -65°; C14-C15-C16-O17 67°; C15-C16-O17-H33 -49°; hydrogen bond O17-H···N13 2.06 Å | 0.000
2: C6-C7-N8-N9 12°; N8-N9-C10-S11 110°; N13-C14-C15-C16 -45°; C14-C15-C16-O17 -46°; C15-C16-O17-H33 74° | 0.076
3: C6-C7-N8-N9 7°; N8-N9-C10-S11 109°; N13-C14-C15-C16 -46°; C14-C15-C16-O17 -47°; C15-C16-O17-H33 75° | 0.077
4: C6-C7-N8-N9 -162°; N8-N9-C10-S11 113°; N13-C14-C15-C16 179°; C14-C15-C16-O17 56°; C15-C16-O17-H33 -180° | 0.091
5: C6-C7-N8-N9 -164°; N8-N9-C10-S11 113°; N13-C14-C15-C16 -70°; C14-C15-C16-O17 -65°; C15-C16-O17-H33 175° | 0.094

Cc1cc(Cl)cc(/N=N/[C@H]2SCN[C@@H]2CCO)c1

1: C6-C7-N8-N9 -179°; N8-N9-C10-S11 118°; N13-C14-C15-C16 65°; C14-C15-C16-O17 -67°; C15-C16-O17-H33 52°; hydrogen bond O17-H···N13 2.08 Å | 0.000
2: C6-C7-N8-N9 -9°; N8-N9-C10-S11 -100°; N13-C14-C15-C16 59°; C14-C15-C16-O17 -70°; C15-C16-O17-H33 52°; hydrogen bond O17-H···N13 2.02 Å | 0.004
3: C6-C7-N8-N9 10°; N8-N9-C10-S11 134°; N13-C14-C15-C16 175°; C14-C15-C16-O17 80°; C15-C16-O17-H33 -83°; hydrogen bond O17-H···N8 1.98 Å | 0.030
4: C6-C7-N8-N9 -173°; N8-N9-C10-S11 118°; N13-C14-C15-C16 46°; C14-C15-C16-O17 46°; C15-C16-O17-H33 -73° | 0.089
5: C6-C7-N8-N9 -9°; N8-N9-C10-S11 118°; N13-C14-C15-C16 175°; C14-C15-C16-O17 -57°; C15-C16-O17-H33 -65° | 0.125

Cc1cc(Cl)cc(O[C@]2(C)C[C@H](CN)[C@@H](N(O)C(C)C)CO2)c1

1: C6-C7-O8-C9 159°; C7-O8-C9-C10 -58°; C11-C12-C13-N14 167°; C12-C13-N14-H37 -73°; C12-C15-N16-O17 51°; O8 on C9 axial; C10 on C9 equatorial; C13 on C12 axial; N16 on C15 axial | 0.000
2: C6-C7-O8-C9 -39°; C7-O8-C9-C10 -52°; C11-C12-C13-N14 173°; C12-C13-N14-H37 178°; C12-C15-N16-O17 -75°; O8 on C9 axial; C10 on C9 equatorial; C13 on C12 axial; N16 on C15 axial | 0.006
3: C6-C7-O8-C9 -51°; C7-O8-C9-C10 -47°; C11-C12-C13-N14 -57°; C12-C13-N14-H37 75°; C12-C15-N16-O17 77° | 0.071
4: C6-C7-O8-C9 -26°; C7-O8-C9-C10 -58°; C11-C12-C13-N14 168°; C12-C13-N14-H37 -74°; C12-C15-N16-O17 32°; O8 on C9 axial; C10 on C9 equatorial; C13 on C12 axial; N16 on C15 axial | 0.087
5: C6-C7-O8-C9 -22°; C7-O8-C9-C10 -60°; C11-C12-C13-N14 48°; C12-C13-N14-H37 50°; C12-C15-N16-O17 29°; O8 on C9 axial; C10 on C9 equatorial; C13 on C12 axial; N16 on C15 axial | 0.118

Cc1cc(Cl)cc(O[C@]2(C)C[C@@H](CN)[C@@H](N(O)C(C)C)CO2)c1

1: C6-C7-O8-C9 152°; C7-O8-C9-C10 -54°; C11-C12-C13-N14 -180°; C12-C13-N14-H37 -63°; C12-C15-N16-O17 64°; O8 on C9 axial; C10 on C9 equatorial; C13 on C12 equatorial; N16 on C15 axial | 0.000
2: C6-C7-O8-C9 -47°; C7-O8-C9-C10 -48°; C11-C12-C13-N14 -144°; C12-C13-N14-H37 -167°; C12-C15-N16-O17 -61°; O8 on C9 equatorial; C10 on C9 axial; C13 on C12 axial; N16 on C15 equatorial; hydrogen bond O17-H···N14 1.89 Å | 0.024
3: C6-C7-O8-C9 144°; C7-O8-C9-C10 -49°; C11-C12-C13-N14 50°; C12-C13-N14-H37 -70°; C12-C15-N16-O17 78°; O8 on C9 axial; C10 on C9 equatorial; C13 on C12 equatorial; N16 on C15 axial; hydrogen bond O17-H···O22 1.98 Å | 0.095
4: C6-C7-O8-C9 150°; C7-O8-C9-C10 -54°; C11-C12-C13-N14 -172°; C12-C13-N14-H37 -64°; C12-C15-N16-O17 92°; O8 on C9 axial; C10 on C9 equatorial; C13 on C12 equatorial; N16 on C15 axial | 0.125
5: C6-C7-O8-C9 -26°; C7-O8-C9-C10 -57°; C11-C12-C13-N14 -169°; C12-C13-N14-H37 172°; C12-C15-N16-O17 177° | 0.168